**Geometry (calculated, isolated molecules, Å, at the energy minimum)**

O=C[C@@]1([C@H](NO)O[C@H]2C[C@H](C(=O)O)C2)CCCSC1, C12H19NO5S:

38
O=C[C@@]1([C@H](NO)O[C@H]2C[C@H](C(=O)O)C2)CCCSC1 C12H19NO5S
H -3.16 -0.17 2.66
H -1.16 -1.10 -2.74
C -1.02 -1.35 1.26
O 2.74 -1.83 -4.80
C 0.49 0.01 -1.90
O 1.88 0.24 -4.77
H 1.05 0.91 -2.15
H 1.04 -0.75 2.84
N 0.98 1.73 0.61
C -1.69 1.05 1.65
H -0.59 0.17 -3.87
H 3.35 -1.37 -5.40
C 1.39 -1.25 -1.94
H -3.46 1.56 2.75
C 0.26 0.01 2.91
C -2.01 0.84 4.15
H 2.46 -1.13 -1.79
H -2.08 -1.45 0.97
C -0.52 0.06 1.60
H 0.32 2.38 0.20
C -0.30 -0.53 -3.09
C 0.88 -1.48 -3.40
H 1.29 -0.29 0.48
S -0.77 -0.46 4.32
C -2.68 0.80 2.79
H 0.72 0.98 3.10
H 2.82 2.15 0.41
H 1.00 -2.02 -1.28
H -1.54 1.81 4.33
O -0.29 -2.31 1.26
O -0.30 0.21 -0.74
C 0.44 0.40 0.45
H 0.66 -2.51 -3.66
H -2.21 1.03 0.69
O 2.15 1.85 -0.21
C 1.85 -0.90 -4.39
H -1.28 2.06 1.77
H -2.73 0.67 4.95

Rotational constants (GHz): 0.832, 0.157, 0.151

O=C[C@@]1(CCC2CCCCC2)CCc2nnoc21, C14H20N2O2:

38
O=C[C@@]1(CCC2CCCCC2)CCc2nnoc21 C14H20N2O2
H 1.59 -1.37 -4.73
C -0.44 0.74 4.42
H -0.81 -0.25 4.69
C 0.04 0.10 -4.48
C 1.42 -0.42 -4.23
H 2.13 -0.27 2.32
C 1.37 -0.59 -2.68
H 1.85 0.27 -2.21
H 0.59 1.39 1.33
H -0.49 1.36 5.32
H 1.40 -0.57 0.04
C -0.65 -2.05 -2.09
H 2.21 0.27 -4.53
H 0.76 -1.23 2.86
C 1.01 0.61 3.95
N -0.71 0.61 -5.50
H 1.42 1.61 3.77
C 0.22 0.38 1.55
C -1.32 1.33 3.32
C 1.09 -0.21 2.66
H 1.89 -1.49 -2.36
C -0.11 -0.62 -2.22
H -0.10 1.17 -1.06
C -0.78 -0.01 -3.41
C -1.23 0.51 2.04
C 0.34 -0.46 0.28
H -1.63 -0.50 2.22
C -0.40 0.13 -0.91
O 0.02 -3.04 -2.21
H -1.48 0.13 -0.74
H -2.35 1.39 3.66
H -0.99 2.35 3.12
H -1.73 -2.11 -1.86
H 1.62 0.15 4.72
H -1.85 0.97 1.27
N -1.88 0.83 -5.16
H -0.03 -1.47 0.49
O -1.99 0.40 -3.67

Rotational constants (GHz): 0.923, 0.183, 0.171

O=C[C@@]1(CCC[C@@H]2S[C@@H]2S)CS[C@@H](OC(F)(F)F)C1, C11H15F3O2S3:

34
O=C[C@@]1(CCC[C@@H]2S[C@@H]2S)CS[C@@H](OC(F)(F)F)C1 C11H15F3O2S3
C 0.48 -0.80 -0.35
O 1.79 1.84 2.96
C 2.03 0.77 0.86
S -2.08 -0.66 -4.07
H -0.33 -2.18 -2.57
C -0.95 -2.36 -1.70
H -3.04 -2.96 -1.36
H -1.40 -0.30 -1.28
C -0.94 -1.16 -0.77
H -1.15 1.69 0.30
C -0.09 -0.03 1.91
C -2.35 -2.70 -2.16
C -0.09 1.65 0.05
F 3.62 2.76 3.83
H -2.66 -0.78 -5.27
H -0.54 -3.23 -1.19
C 0.57 0.40 0.61
F 1.89 3.99 3.56
H 2.54 0.87 -0.10
F 1.87 2.42 5.04
H 2.56 0.02 1.46
S -2.56 -3.73 -3.64
C 2.05 2.11 1.56
H 1.07 -0.57 -1.23
H 3.00 2.63 1.48
H 0.02 1.70 -1.04
H -1.56 -1.36 0.11
H 0.95 -1.67 0.13
S 0.75 3.09 0.79
H 0.52 -0.72 2.53
O -1.20 0.27 2.25
H -4.05 -1.82 -3.23
C 2.28 2.74 3.83
C -2.98 -1.99 -3.30

Rotational constants (GHz): 0.828, 0.095, 0.091